Geometry, calculated (gas phase, Å, at the energy minimum):

COc1ccc2ccc(C3CC3)nc2c1, C13H13NO

Rotational constants (GHz): 1.144, 0.374, 0.289

28
COc1ccc2ccc(C3CC3)nc2c1
C -1.3019 -1.3869 0.5643
C -1.9546 -1.8631 1.8046
C 1.0535 1.1591 -0.3378
C 1.6923 1.6457 -1.4514
C 1.4597 1.0749 -2.7294
C 0.1509 0.0728 -0.4643
N -0.4589 -0.3780 0.6647
C 2.8249 3.2908 -0.1996
H -2.3000 -2.8433 -0.6880
H -2.6527 -2.6766 1.6702
H -1.1985 -2.0369 -2.7682
O 2.5742 2.6762 -1.4496
H -1.9878 0.1552 2.6790
C -1.5997 -2.0204 -0.6679
H -3.1920 -1.0028 3.4372
H 0.4117 -0.4073 -3.8376
H 3.5477 4.0764 -0.3910
C -2.2719 -0.8642 2.8908
H 3.2392 2.5759 0.5128
C 0.5927 0.0295 -2.8641
H 1.9116 3.7231 0.2122
H 1.2039 1.5661 0.6495
H -0.1581 -1.4727 3.0149
C -0.0850 -0.4995 -1.7366
C -0.9926 -1.5754 -1.8107
C -1.1676 -1.8464 3.0935
H 1.9835 1.4919 -3.5773
H -1.3246 -2.6640 3.7798

C=C(/C=C\c1ccc(F)cc1)c1ccc(F)cc1, C16H12F2

Rotational constants (GHz): 0.496, 0.408, 0.266

30
C=C(/C=C\c1ccc(F)cc1)c1ccc(F)cc1
H -1.0695 1.8791 -3.7793
H -3.0947 1.4220 1.9440
C 1.5823 0.8090 1.8139
C 2.4340 -1.3163 0.2349
H -2.1047 2.1954 -0.2038
H 2.7721 -2.1402 -0.3799
C 1.3967 0.8408 0.4384
H -2.4455 1.9139 -2.5428
C -0.7694 0.7199 -2.0376
H 2.4119 -0.6318 -2.4040
C 2.1831 -0.3039 2.3743
C -1.2170 -1.0646 -0.3387
C 2.6221 -1.3696 1.6101
H 0.9403 1.7078 -0.0173
H 1.2735 1.6274 2.4469
C -2.0234 1.1562 0.0845
C -1.4677 1.5541 -2.8280
C 1.5898 -0.2287 -1.8225
H -1.6719 -2.5277 1.1841
H 3.1006 -2.2117 2.0873
H 0.6152 0.1813 -3.5989
C -2.5737 0.7383 1.2904
C 1.7976 -0.2278 -0.3679
C 0.5240 0.2074 -2.5192
H -0.6831 -1.7645 -0.9661
C -2.4300 -0.5870 1.6553
C -1.7619 -1.5014 0.8608
F 2.3620 -0.3434 3.7048
F -2.9534 -0.9998 2.8215
C -1.3393 0.2660 -0.7452

COC1(C(N)=O)CC1, C5H9NO2

Rotational constants (GHz): 2.642, 2.160, 1.447

17
COC1(C(N)=O)CC1
H -0.3336 2.3137 0.5571
H -2.0687 1.0057 -0.2222
O 0.5593 0.8913 -0.6653
N 1.7953 -1.0951 0.6446
H 1.3067 2.6592 -0.0333
H -1.3221 -1.7790 -1.3635
C 0.4501 -1.2467 0.5461
O -0.1671 -2.1552 1.0700
C -1.7036 -0.0012 -0.0901
H 1.0599 1.4742 1.2708
C -1.1947 -0.7093 -1.3111
H 2.2549 -0.4392 0.0403
C -0.2283 -0.1962 -0.2842
H -1.2029 -0.1668 -2.2435
H -2.1695 -0.5943 0.6807
H 2.3174 -1.8462 1.0565
C 0.6470 1.8850 0.3472

OCc1ccnc(Cc2ccccc2)n1, C12H12N2O

Rotational constants (GHz): 1.029, 0.385, 0.319

27
OCc1ccnc(Cc2ccccc2)n1
C -1.4020 -1.0889 1.4966
H 1.4113 -2.6848 0.5087
H -2.2650 -0.5822 1.0850
C -0.5165 3.3081 -1.4569
O -1.8214 3.1432 -0.9763
H -1.9966 -0.7729 3.5320
C 0.8195 -2.3778 2.5512
H 2.0820 2.7961 -2.3310
H -0.0180 -1.9229 4.4761
H -0.5381 3.7909 -2.4383
N 1.4099 -0.4531 -1.7651
H -0.1921 -2.3567 -1.3668
N -0.4613 0.9098 -1.2289
C -0.5925 -1.4810 -0.8614
H -1.6421 -1.3611 -1.1235
C 0.2155 1.9966 -1.5831
C -0.4506 -1.6310 0.6352
H 3.0913 0.5048 -2.4706
H 1.6857 -2.8811 2.9576
C 0.1655 -0.2717 -1.3306
C -0.1375 -1.8394 3.4051
C 0.6640 -2.2726 1.1739
H 0.0535 3.9590 -0.7868
H -1.9221 2.1944 -0.8166
C 1.5270 1.9154 -2.0428
C 2.0790 0.6523 -2.1175
C -1.2485 -1.1935 2.8749